# Reaction thermochemistry, computed (gas phase, 298.15 K, ±3 kJ/mol)

reaction: type | reaction enthalpy (kJ/mol) | ΔG (kJ/mol)
- O=C(CCl)c1cccc([N+](=O)[O-])c1 + 3 hydrogen, [H][H] = Nc1cccc(C(=O)CCl)c1 + 2 water, O: reduction of the nitro group with hydrogen | -464.8 | -451.3
- O=C(CCl)c1cccc([N+](=O)[O-])c1 + chlorine, ClCl = O=C(CCl)c1cc([N+](=O)[O-])ccc1Cl + hydrogen chloride, Cl: chlorination of the aromatic ring | -103.7 | -100.9
- O=C(CCl)c1cccc([N+](=O)[O-])c1 + hydroxylamine, NO = O=[N+]([O-])c1cccc(C(CCl)=NO)c1 + water, O: oxime formation | -48.3 | -40.8
- O=C(CCl)c1cccc([N+](=O)[O-])c1 + methanol, CO = COC(O)(CCl)c1cccc([N+](=O)[O-])c1: addition of methanol to the carbonyl group | -50.2 | 5.7
- O=C(CCl)c1cccc([N+](=O)[O-])c1 + methane, C = Cc1cccc([N+](=O)[O-])c1 + O=CCCl: exchange of groups with methane | 33.6 | 18.4
- O=C(CCl)c1cccc([N+](=O)[O-])c1 + methane, C = CC(=O)c1cccc([N+](=O)[O-])c1 + chloromethane, CCl: exchange of groups with methane | -2.6 | -9.0
- O=C(CCl)c1cccc([N+](=O)[O-])c1 + hydrogen cyanide, C#N = N#CC(O)(CCl)c1cccc([N+](=O)[O-])c1: addition of hydrogen cyanide to the carbonyl group | -43.1 | 5.3
- O=C(CCl)c1cccc([N+](=O)[O-])c1 + chlorine, ClCl = O=C(c1cccc([N+](=O)[O-])c1)C(Cl)Cl + hydrogen chloride, Cl: chlorination of a saturated carbon | -102.4 | -98.9